Computed reaction thermochemistry (gas phase, 298.15 K, ±0.6 kcal/mol)

reaction	type	ΔH (kcal/mol)	Gibbs energy of reaction (kcal/mol)
c1coc(C2CN2)c1 + nitric acid, O[N+](=O)[O-] → O=[N+]([O-])c1coc(C2CN2)c1 + water, O	nitration of the aromatic ring with nitric acid	-27.0	-25.7
CC=C[SiH3] + hydrogen bromide, Br → CC(Br)C[SiH3]	addition of hydrogen bromide to the C=C bond	-16.6	-5.9
C=C(C)BCCC#N + water, O → CC(C)(O)BCCC#N	addition of water to the C=C bond	-6.7	5.2
CSC=C[N+](=O)[O-] + hydrogen peroxide, OO → CS(=O)C=C[N+](=O)[O-] + water, O	oxidation of the sulfur atom with hydrogen peroxide	-46.6	-45.4
N#Cc1ccc(S)cc1 + chlorine, ClCl → N#Cc1ccc(S)cc1Cl + hydrogen chloride, Cl	chlorination of the aromatic ring	-27.1	-26.5
methyl nitrate, CO[N+](=O)[O-] + chlorine, ClCl → O=[N+]([O-])OCCl + hydrogen chloride, Cl	chlorination of a saturated carbon	-27.1	-26.7
OB(O)Cc1cnno1 + nitric acid, O[N+](=O)[O-] → O=[N+]([O-])c1nnoc1CB(O)O + water, O	nitration of the aromatic ring with nitric acid	-20.9	-19.2
C=CCC(N)(O)C#CC + hydrogen, [H][H] → CC#CC(N)(O)CCC	hydrogenation of the C=C bond	-29.4	-21.0